Calculated reaction energies (isolated molecules, 298.15 K, ±0.7 kcal/mol)

reaction                                                                                   type                                                 reaction enthalpy (kcal/mol)  Gibbs energy of reaction (kcal/mol)
ON=Cc1cnncc1C(F)(F)F + C = C=NO + Cc1cnncc1C(F)(F)F                                        exchange of groups with methane                      4.6                           2.5
ON=Cc1cnncc1C(F)(F)F + C = Cc1cnncc1C=NO + FC(F)F                                          exchange of groups with methane                      -0.1                          -1.9
ON=Cc1cnncc1C(F)(F)F + ClCl = ON=Cc1cnnc(Cl)c1C(F)(F)F + Cl                                chlorination of the aromatic ring                    -21.3                         -20.2
ON=Cc1cnncc1C(F)(F)F + [H][H] = ONCc1cnncc1C(F)(F)F                                        hydrogenation of the C=N bond                        -13.9                         -5.0
C=Cc1cncc(OC(C)=O)c1 + Br = CC(=O)Oc1cncc(CCBr)c1                                          addition of hydrogen bromide to the C=C bond         -14.9                         -3.6
C=Cc1cncc(OC(C)=O)c1 + ClCl = C=Cc1cncc(OC(=O)CCl)c1 + Cl                                  chlorination of a saturated carbon                   -22.1                         -21.1
C=Cc1cncc(OC(C)=O)c1 + O = CC(=O)Oc1cncc(C(C)O)c1                                          addition of water to the C=C bond                    -9.9                          1.5
C=Cc1cncc(OC(C)=O)c1 + Cl = CC(=O)Oc1cncc(C(C)Cl)c1                                        addition of hydrogen chloride to the C=C bond        -14.0                         -3.0
CC(C[N+](=O)[O-])[N+](=O)[O-] + 3 [H][H] = CC(CN)[N+](=O)[O-] + 2 O                        reduction of the nitro group with hydrogen           -107.9                        -104.2
CC(C[N+](=O)[O-])[N+](=O)[O-] + C = CC(C)[N+](=O)[O-] + C[N+](=O)[O-]                      exchange of groups with methane                      -0.2                          -2.9
CC(C[N+](=O)[O-])[N+](=O)[O-] + C = CC + O=[N+]([O-])CC[N+](=O)[O-]                        exchange of groups with methane                      5.2                           4.8
CC(C[N+](=O)[O-])[N+](=O)[O-] + ClCl = CC(C(Cl)[N+](=O)[O-])[N+](=O)[O-] + Cl              chlorination of a saturated carbon                   -23.3                         -22.6
CSC1CCSCS1 + ClCl = CSC1(Cl)CCSCS1 + Cl                                                    chlorination of a saturated carbon                   -29.7                         -28.6
CSC1CCSCS1 + OO = CS(=O)C1CCSCS1 + O                                                       oxidation of the sulfur atom with hydrogen peroxide  -51.3                         -49.6
CSC1CCSCS1 + ClCl = ClCSC1CCSCS1 + Cl                                                      chlorination of a saturated carbon                   -27.8                         -26.8
CSC1CCSCS1 + OO = CSC1CCSCS1=O + O                                                         oxidation of the sulfur atom with hydrogen peroxide  -53.0                         -51.5
O=C(O)C(C(=O)O)C1CCC1 + ClCl = O=C(O)C(C(=O)O)C1(Cl)CCC1 + Cl                              chlorination of a saturated carbon                   -30.4                         -29.1
O=C(O)C(C(=O)O)C1CCC1 + C = CC(C(=O)O)C1CCC1 + O=CO                                        exchange of groups with methane                      6.3                           3.8
O=C(O)C(C(=O)O)C1CCC1 + CO = COC(=O)C(C(=O)O)C1CCC1 + O                                    esterification with methanol                         -5.1                          -4.5
O=C(O)C(C(=O)O)C1CCC1 + C = CC1CCC1 + O=C(O)CC(=O)O                                        exchange of groups with methane                      4.5                           2.0
C#CCOC(=O)C(O)S(C)(=O)=O + ClCl = C#CCOC(=O)C(O)S(=O)(=O)CCl + Cl                          chlorination of a saturated carbon                   -20.2                         -19.7
C#CCOC(=O)C(O)S(C)(=O)=O + O = C#CCO + CS(=O)(=O)C(O)C(=O)O                                hydrolysis of the C(=O)-O bond                       2.8                           1.6
C#CCOC(=O)C(O)S(C)(=O)=O + C = C#CCOC=O + CC(O)S(C)(=O)=O                                  exchange of groups with methane                      2.8                           0.3
C#CCOC(=O)C(O)S(C)(=O)=O + C = C#CC + COC(=O)C(O)S(C)(=O)=O                                exchange of groups with methane                      -0.5                          -2.0
NNc1ccnc(C(=O)O)c1 + ClCl = NNc1cc(C(=O)O)ncc1Cl + Cl                                      chlorination of the aromatic ring                    -28.8                         -28.3
NNc1ccnc(C(=O)O)c1 + CO = COC(=O)c1cc(NN)ccn1 + O                                          esterification with methanol                         -0.6                          0.4
NNc1ccnc(C(=O)O)c1 + O[N+](=O)[O-] = NNc1cc(C(=O)O)ncc1[N+](=O)[O-] + O                    nitration of the aromatic ring with nitric acid      -28.7                         -27.3
NNc1ccnc(C(=O)O)c1 = NNc1ccncc1 + O=C=O                                                    loss of carbon dioxide                               -1.3                          -12.3
CN(C)c1coc(CN)n1 + ClCl = CN(C)c1nc(CN)oc1Cl + Cl                                          chlorination of the aromatic ring                    -23.5                         -23.0
CN(C)c1coc(CN)n1 + C = CN + Cc1nc(N(C)C)co1                                                exchange of groups with methane                      3.6                           1.6
CN(C)c1coc(CN)n1 + ClCl = CN(CCl)c1coc(CN)n1 + Cl                                          chlorination of a saturated carbon                   -33.5                         -32.9
CN(C)c1coc(CN)n1 + O[N+](=O)[O-] = CN(C)c1nc(CN)oc1[N+](=O)[O-] + O                        nitration of the aromatic ring with nitric acid      -24.4                         -23.2
CC(C)CN=CCC(N)=O + ClCl = CC(C)CN=CC(Cl)C(N)=O + Cl                                        chlorination of a saturated carbon                   -25.5                         -25.0
CC(C)CN=CCC(N)=O + ClCl = CC(C)C(Cl)N=CCC(N)=O + Cl                                        chlorination of a saturated carbon                   -30.7                         -30.3
CC(C)CN=CCC(N)=O + C = CCC=NCC(C)C + NC=O                                                  exchange of groups with methane                      9.6                           6.9
CC(C)CN=CCC(N)=O + [H][H] = CC(C)CNCCC(N)=O                                                hydrogenation of the C=N bond                        -20.2                         -11.0
C#CC(C)CCc1ccccc1 + ClCl = C#CC(C)(Cl)CCc1ccccc1 + Cl                                      chlorination of a saturated carbon                   -28.7                         -28.0
C#CC(C)CCc1ccccc1 + ClCl = C#CC(C)CCc1cccc(Cl)c1 + Cl                                      chlorination of the aromatic ring                    -29.8                         -29.0
C#CC(C)CCc1ccccc1 + ClCl = C#CC(C)CCc1ccc(Cl)cc1 + Cl                                      chlorination of the aromatic ring                    -29.6                         -28.9
C#CC(C)CCc1ccccc1 + [H][H] = C=CC(C)CCc1ccccc1                                             hydrogenation of the C#C bond to C=C                 -39.7                         -30.8
CC(=O)NN1CCC(C(C)C)C1 + ClCl = CC(=O)NN1CCC(C(C)C)C1Cl + Cl                                chlorination of a saturated carbon                   -35.2                         -35.0
CC(=O)NN1CCC(C(C)C)C1 + C = CC + CCC1CCN(NC(C)=O)C1                                        exchange of groups with methane                      4.4                           3.2
CC(=O)NN1CCC(C(C)C)C1 + O = CC(=O)O + CC(C)C1CCN(N)C1                                      hydrolysis of the C(=O)-N bond                       4.1                           2.4
CC(=O)NN1CCC(C(C)C)C1 + ClCl = CC(=O)NN1CCC(C(C)CCl)C1 + Cl                                chlorination of a saturated carbon                   -28.7                         -28.3
CC(C)(C)c1coc(S(C)(=O)=O)n1 + C = CC(C)C + Cc1coc(S(C)(=O)=O)n1                            exchange of groups with methane                      5.2                           2.9
CC(C)(C)c1coc(S(C)(=O)=O)n1 + ClCl = CC(C)(CCl)c1coc(S(C)(=O)=O)n1 + Cl                    chlorination of a saturated carbon                   -28.3                         -27.5
CC(C)(C)c1coc(S(C)(=O)=O)n1 + O[N+](=O)[O-] = CC(C)(C)c1nc(S(C)(=O)=O)oc1[N+](=O)[O-] + O  nitration of the aromatic ring with nitric acid      -18.0                         -16.2
CC(C)(C)c1coc(S(C)(=O)=O)n1 + ClCl = CC(C)(C)c1nc(S(C)(=O)=O)oc1Cl + Cl                    chlorination of the aromatic ring                    -23.2                         -22.5